Geometry, computed (isolated molecules, Å, at the energy minimum)

**O=COc1ccccc1, C7H6O2**

15
C7H6O2
O 0.028 2.309 1.804
C 0.803 2.537 0.925
O 1.089 1.726 -0.117
C 0.419 0.500 -0.173
C -0.455 0.293 -1.226
C -1.082 -0.943 -1.345
C -0.832 -1.946 -0.417
C 0.049 -1.716 0.634
C 0.684 -0.487 0.762
H 1.402 3.446 0.829
H -0.631 1.088 -1.935
H -1.766 -1.117 -2.164
H -1.322 -2.905 -0.512
H 0.245 -2.494 1.358
H 1.369 -0.291 1.575

Rotational constants (GHz): 3.887, 1.196, 1.039

**CC(C)CSCC=O, C6H12OS**

20
C6H12OS
C 0.905 1.592 -1.060
C -0.216 0.640 -0.670
C -1.556 1.119 -1.219
C -0.339 0.484 0.843
S 1.127 -0.137 1.706
C 1.268 -1.789 0.976
C 0.031 -2.548 1.351
O -0.873 -2.769 0.581
H 0.720 2.585 -0.644
H 1.869 1.249 -0.688
H 0.967 1.689 -2.143
H -0.014 -0.345 -1.097
H -1.517 1.212 -2.304
H -1.808 2.098 -0.808
H -2.358 0.426 -0.966
H -0.517 1.458 1.305
H -1.189 -0.154 1.087
H 2.150 -2.231 1.438
H 1.390 -1.745 -0.103
H -0.040 -2.835 2.414

Rotational constants (GHz): 2.265, 1.152, 0.897

**O=C(OC1CCCCC1)c1ncc2c(cnc3cnccc32)n1, C17H16N4O2**

39
C17H16N4O2
O 2.196 -0.423 -1.474
C 1.122 -0.137 -1.013
O -0.055 -0.311 -1.608
C -0.017 -0.944 -2.909
C -1.282 -0.531 -3.630
C -1.349 -1.203 -4.999
C -1.253 -2.720 -4.872
C 0.010 -3.125 -4.119
C 0.077 -2.450 -2.751
C 0.961 0.479 0.356
N 1.986 1.267 0.748
C 1.893 1.790 1.952
C 0.803 1.532 2.805
C -0.191 0.699 2.286
C -1.338 0.387 3.099
N -1.507 0.834 4.302
C -0.530 1.657 4.830
C -0.720 2.135 6.142
N 0.131 2.925 6.766
C 1.244 3.289 6.092
C 1.536 2.884 4.809
C 0.632 2.041 4.140
N -0.119 0.174 1.044
H 0.864 -0.573 -3.436
H -2.141 -0.831 -3.024
H -1.312 0.555 -3.725
H -2.271 -0.918 -5.505
H -0.523 -0.841 -5.618
H -1.269 -3.183 -5.859
H -2.129 -3.090 -4.331
H 0.888 -2.839 -4.705
H 0.051 -4.208 -3.997
H -0.760 -2.781 -2.130
H 1.002 -2.707 -2.236
H 2.707 2.433 2.263
H -2.096 -0.259 2.673
H -1.616 1.836 6.670
H 1.924 3.938 6.626
H 2.448 3.218 4.337

Rotational constants (GHz): 0.915, 0.098, 0.092

**C=C(C)C1=CCC[C@@H]1C(C)C, C11H18**

29
C11H18
C 1.456 0.752 2.203
C 1.780 -0.019 1.154
C 3.218 -0.319 0.837
C 0.759 -0.618 0.292
C 1.001 -1.487 -0.704
C -0.254 -1.935 -1.395
C -1.360 -1.437 -0.447
C -0.722 -0.313 0.400
C -1.072 1.113 -0.071
C -2.518 1.454 0.266
C -0.800 1.333 -1.555
H 2.224 1.173 2.837
H 0.429 0.973 2.455
H 3.471 0.009 -0.172
H 3.410 -1.392 0.885
H 3.880 0.180 1.540
H 1.985 -1.823 -1.001
H -0.287 -3.016 -1.538
H -0.329 -1.483 -2.388
H -1.657 -2.252 0.212
H -2.253 -1.109 -0.979
H -1.053 -0.396 1.439
H -0.428 1.799 0.485
H -2.750 2.481 -0.015
H -2.712 1.343 1.334
H -3.211 0.802 -0.269
H -1.467 0.729 -2.172
H 0.228 1.081 -1.815
H -0.969 2.378 -1.818

Rotational constants (GHz): 1.473, 0.895, 0.686